Acidities of Nc1cc(O)cc(CO)c1, computed (gas phase, 298.15 K, from a machine-learned potential, ±2 kJ/mol)

ion formed: atom, deprotonation enthalpy (kJ/mol)
Nc1cc([O-])cc(CO)c1: O, 1448
[NH-]c1cc(O)cc(CO)c1: N, 1513
Nc1cc(O)cc(C[O-])c1: O, 1542